## Calculated conformers of CS/C=C\C=C/F (isolated molecules, atoms numbered as in the SMILES, hydrogens last, from a machine-learned potential, ±0.004 eV)

conformer  shape                                energy above the lowest (eV)
1          C1-S2-C3-C4 156°; C3-C4-C5-C6 177°   0.000
2          C1-S2-C3-C4 179°; C3-C4-C5-C6 180°   0.004
3          C1-S2-C3-C4 -156°; C3-C4-C5-C6 -44°  0.162

14
CS/C=C\C=C/F conformer 1, 0.000 eV
C 0.75 0.70 2.81
S 1.09 -0.16 1.26
C -0.53 -0.19 0.60
C -0.81 -0.29 -0.71
C 0.18 -0.31 -1.76
C -0.10 -0.48 -3.05
F -1.35 -0.67 -3.48
H 0.00 0.16 3.39
H 0.43 1.72 2.63
H 1.68 0.71 3.37
H -1.33 -0.17 1.33
H -1.85 -0.38 -1.00
H 1.22 -0.16 -1.51
H 0.62 -0.48 -3.86

14
CS/C=C\C=C/F conformer 2, 0.004 eV
C -0.24 -2.65 -1.47
S -0.81 -1.37 -0.33
C 0.52 -0.25 -0.46
C 0.60 0.92 0.20
C -0.42 1.41 1.11
C -0.35 2.56 1.76
F 0.71 3.39 1.62
H 0.70 -3.08 -1.12
H -0.12 -2.24 -2.47
H -1.00 -3.42 -1.48
H 1.32 -0.56 -1.12
H 1.47 1.53 0.05
H -1.30 0.81 1.28
H -1.09 2.95 2.44

14
CS/C=C\C=C/F conformer 3, 0.162 eV
C 0.39 -0.18 -2.70
S 0.86 0.06 -0.97
C -0.55 -0.63 -0.22
C -1.00 -0.36 1.02
C -0.43 0.58 1.98
C 0.85 0.75 2.28
F 1.82 -0.01 1.75
H 1.24 0.14 -3.30
H 0.19 -1.23 -2.90
H -0.48 0.42 -2.96
H -1.09 -1.34 -0.83
H -1.91 -0.86 1.32
H -1.12 1.20 2.54
H 1.23 1.46 2.99